**Geometry, computed (isolated molecules, Å, at the energy minimum)**

CO[C@@H]1C[C@@H](/C=C\c2ccncc2)[C@@H](NO)S1, C12H16N2O2S

33
C12H16N2O2S
C -2.493 -0.866 3.096
O -1.875 -0.950 1.828
C -2.549 -0.220 0.840
C -1.833 -0.449 -0.474
C -0.611 0.471 -0.460
C 0.152 0.413 -1.743
C 1.383 -0.080 -1.925
C 2.264 -0.682 -0.910
C 3.634 -0.411 -0.937
C 4.465 -0.986 0.013
N 4.039 -1.814 0.971
C 2.732 -2.087 0.982
C 1.818 -1.560 0.078
C -1.164 1.866 -0.136
N -1.772 2.514 -1.302
O -0.774 3.387 -1.864
S -2.466 1.597 1.105
H -2.470 0.158 3.474
H -3.531 -1.209 3.045
H -1.932 -1.511 3.765
H -3.606 -0.498 0.820
H -1.557 -1.499 -0.566
H -2.484 -0.177 -1.305
H 0.028 0.185 0.374
H -0.367 0.805 -2.611
H 1.812 -0.011 -2.918
H 4.046 0.251 -1.687
H 5.526 -0.774 0.006
H 2.396 -2.769 1.753
H 0.780 -1.853 0.140
H -0.395 2.514 0.285
H -2.481 3.153 -0.961
H -0.715 3.093 -2.776

Rotational constants (GHz): 0.582, 0.276, 0.207

C#C[C@@]1(C(=O)O)C[C@@H](B(O)O)CCN1, C8H12BNO4

26
C8H12BNO4
C -3.409 0.388 -1.770
C -2.448 0.452 -1.046
C -1.268 0.521 -0.178
C -1.797 0.729 1.268
O -2.016 -0.169 2.029
O -2.009 2.012 1.570
C -0.470 -0.784 -0.279
C 0.878 -0.685 0.429
B 1.735 -2.002 0.327
O 1.251 -3.053 -0.398
O 2.942 -2.013 0.970
C 1.648 0.530 -0.107
C 0.822 1.794 0.070
N -0.513 1.733 -0.540
H -4.262 0.327 -2.399
H -1.680 2.514 0.799
H -0.318 -0.997 -1.339
H -1.074 -1.590 0.132
H 0.699 -0.512 1.498
H 1.806 -3.834 -0.413
H 3.445 -2.824 0.894
H 1.870 0.388 -1.170
H 2.600 0.640 0.412
H 1.327 2.664 -0.349
H 0.688 1.984 1.139
H -0.446 1.786 -1.549

Rotational constants (GHz): 1.084, 0.456, 0.426

C=CC[C@@H]1C=C1OC(C)=O, C8H10O2

20
C8H10O2
C -0.106 -0.389 3.785
C -0.344 -0.353 2.475
C -0.681 0.888 1.707
C 0.366 1.195 0.651
C 0.000 1.907 -0.662
C 0.271 0.648 -0.715
O 0.410 -0.508 -1.397
C 0.189 -0.437 -2.759
C 0.368 -1.791 -3.368
O -0.100 0.576 -3.320
H -0.166 0.508 4.387
H 0.150 -1.311 4.288
H -0.270 -1.268 1.896
H -1.646 0.770 1.207
H -0.770 1.730 2.398
H 1.357 1.370 1.068
H -0.272 2.834 -1.126
H -0.321 -2.493 -2.903
H 1.379 -2.145 -3.177
H 0.185 -1.732 -4.434

Rotational constants (GHz): 3.044, 0.612, 0.527